Computed bond strengths (gas phase, 298.15 K, some bonds left out, from a machine-learned potential, ±3 kJ/mol)

COC(=O)c1cccc2cc(C=O)[nH]c12:

| bond | radicals formed | bond dissociation enthalpy (kJ/mol) |
| --- | --- | --- |
| C-O | [CH3] + [O]C(=O)c1cccc2cc(C=O)[nH]c12 | 376 |
| C-O | C[O] + O=[C]c1cccc2cc(C=O)[nH]c12 | 425 |
| C-C | CO[C]=O + O=Cc1cc2ccc[c]c2[nH]1 | 470 |
| C-C | COC(=O)c1cccc2c[c][nH]c12 + [CH]=O | 450 |
| C-H | [CH2]OC(=O)c1cccc2cc(C=O)[nH]c12 + [H] | 416 |
| C-H | COC(=O)c1[c]ccc2cc(C=O)[nH]c12 + [H] | 477 |
| C-H | COC(=O)c1c[c]cc2cc(C=O)[nH]c12 + [H] | 475 |
| C-H | COC(=O)c1cc[c]c2cc(C=O)[nH]c12 + [H] | 474 |
| C-H | COC(=O)c1cccc2[c]c(C=O)[nH]c12 + [H] | 504 |
| C-H | COC(=O)c1cccc2cc([C]=O)[nH]c12 + [H] | 386 |
| N-H | COC(=O)c1cccc2c1[N]C(C=O)=C2 + [H] | 431 |

COC(=O)c1cccc2cc(CO)[nH]c12:

| bond | radicals formed | bond dissociation enthalpy (kJ/mol) |
| --- | --- | --- |
| C-O | [CH3] + [O]C(=O)c1cccc2cc(CO)[nH]c12 | 373 |
| C-O | C[O] + O=[C]c1cccc2cc(CO)[nH]c12 | 423 |
| C-C | CO[C]=O + OCc1cc2ccc[c]c2[nH]1 | 472 |
| C-C | COC(=O)c1cccc2c[c][nH]c12 + [CH2]O | 449 |
| C-O | [CH2]c1cc2cccc(C(=O)OC)c2[nH]1 + [OH] | 329 |
| C-H | [CH2]OC(=O)c1cccc2cc(CO)[nH]c12 + [H] | 415 |
| C-H | COC(=O)c1[c]ccc2cc(CO)[nH]c12 + [H] | 477 |
| C-H | COC(=O)c1c[c]cc2cc(CO)[nH]c12 + [H] | 474 |
| C-H | COC(=O)c1cc[c]c2cc(CO)[nH]c12 + [H] | 473 |
| C-H | COC(=O)c1cccc2[c]c(CO)[nH]c12 + [H] | 502 |
| C-H | COC(=O)c1cccc2cc([CH]O)[nH]c12 + [H] | 345 |
| O-H | COC(=O)c1cccc2cc(C[O])[nH]c12 + [H] | 443 |
| N-H | COC(=O)c1cccc2c1[N]C(CO)=C2 + [H] | 420 |

COC(=O)c1cccc2cc(F)[nH]c12:

| bond | radicals formed | bond dissociation enthalpy (kJ/mol) |
| --- | --- | --- |
| C-O | [CH3] + [O]C(=O)c1cccc2cc(F)[nH]c12 | 376 |
| C-O | C[O] + O=[C]c1cccc2cc(F)[nH]c12 | 425 |
| C-C | CO[C]=O + Fc1cc2ccc[c]c2[nH]1 | 475 |
| C-F | COC(=O)c1cccc2c[c][nH]c12 + [F] | 544 |
| C-H | [CH2]OC(=O)c1cccc2cc(F)[nH]c12 + [H] | 415 |
| C-H | COC(=O)c1[c]ccc2cc(F)[nH]c12 + [H] | 478 |
| C-H | COC(=O)c1c[c]cc2cc(F)[nH]c12 + [H] | 474 |
| C-H | COC(=O)c1cc[c]c2cc(F)[nH]c12 + [H] | 474 |
| C-H | COC(=O)c1cccc2[c]c(F)[nH]c12 + [H] | 510 |
| N-H | COC(=O)c1cccc2c1[N]C(F)=C2 + [H] | 397 |

COC(=O)c1cccc2cc(N(C)C)[nH]c12:

| bond | radicals formed | bond dissociation enthalpy (kJ/mol) |
| --- | --- | --- |
| C-O | C[O] + CN(C)c1cc2cccc([C]=O)c2[nH]1 | 423 |
| C-C | CO[C]=O + CN(C)c1cc2ccc[c]c2[nH]1 | 476 |
| C-N | COC(=O)c1cccc2c[c][nH]c12 + C[N]C | 432 |
| C-N | C[N]c1cc2cccc(C(=O)OC)c2[nH]1 + [CH3] | 265 |
| C-H | [CH2]OC(=O)c1cccc2cc(N(C)C)[nH]c12 + [H] | 414 |
| C-H | COC(=O)c1[c]ccc2cc(N(C)C)[nH]c12 + [H] | 477 |
| C-H | COC(=O)c1c[c]cc2cc(N(C)C)[nH]c12 + [H] | 473 |
| C-H | COC(=O)c1cc[c]c2cc(N(C)C)[nH]c12 + [H] | 472 |
| C-H | COC(=O)c1cccc2[c]c(N(C)C)[nH]c12 + [H] | 503 |
| C-H | [CH2]N(C)c1cc2cccc(C(=O)OC)c2[nH]1 + [H] | 387 |
| N-H | COC(=O)c1cccc2c1[N]C(N(C)C)=C2 + [H] | 374 |

COC(=O)c1cccc2cc(NC(C)=O)[nH]c12:

| bond | radicals formed | bond dissociation enthalpy (kJ/mol) |
| --- | --- | --- |
| C-O | [CH3] + CC(=O)Nc1cc2cccc(C([O])=O)c2[nH]1 | 370 |
| C-O | C[O] + CC(=O)Nc1cc2cccc([C]=O)c2[nH]1 | 421 |
| C-C | CO[C]=O + CC(=O)Nc1cc2ccc[c]c2[nH]1 | 468 |
| C-N | COC(=O)c1cccc2c[c][nH]c12 + CC([NH])=O | 492 |
| C-N | COC(=O)c1cccc2cc([NH])[nH]c12 + C[C]=O | 314 |
| C-C | COC(=O)c1cccc2cc(N[C]=O)[nH]c12 + [CH3] | 376 |
| C-H | [CH2]OC(=O)c1cccc2cc(NC(C)=O)[nH]c12 + [H] | 414 |
| C-H | COC(=O)c1[c]ccc2cc(NC(C)=O)[nH]c12 + [H] | 477 |
| C-H | COC(=O)c1c[c]cc2cc(NC(C)=O)[nH]c12 + [H] | 473 |
| C-H | COC(=O)c1cc[c]c2cc(NC(C)=O)[nH]c12 + [H] | 472 |
| C-H | COC(=O)c1cccc2[c]c(NC(C)=O)[nH]c12 + [H] | 505 |
| N-H | COC(=O)c1cccc2cc([N]C(C)=O)[nH]c12 + [H] | 358 |
| C-H | [CH2]C(=O)Nc1cc2cccc(C(=O)OC)c2[nH]1 + [H] | 409 |
| N-H | COC(=O)c1cccc2c1[N]C(NC(C)=O)=C2 + [H] | 394 |

COC(=O)c1cccc2cc(SC)[nH]c12:

| bond | radicals formed | bond dissociation enthalpy (kJ/mol) |
| --- | --- | --- |
| C-O | [CH3] + CSc1cc2cccc(C([O])=O)c2[nH]1 | 374 |
| C-O | C[O] + CSc1cc2cccc([C]=O)c2[nH]1 | 424 |
| C-C | CO[C]=O + CSc1cc2ccc[c]c2[nH]1 | 473 |
| C-S | COC(=O)c1cccc2c[c][nH]c12 + C[S] | 390 |
| C-S | COC(=O)c1cccc2cc([S])[nH]c12 + [CH3] | 251 |
| C-H | [CH2]OC(=O)c1cccc2cc(SC)[nH]c12 + [H] | 415 |
| C-H | COC(=O)c1[c]ccc2cc(SC)[nH]c12 + [H] | 477 |
| C-H | COC(=O)c1c[c]cc2cc(SC)[nH]c12 + [H] | 474 |
| C-H | COC(=O)c1cc[c]c2cc(SC)[nH]c12 + [H] | 473 |
| C-H | COC(=O)c1cccc2[c]c(SC)[nH]c12 + [H] | 503 |
| C-H | [CH2]Sc1cc2cccc(C(=O)OC)c2[nH]1 + [H] | 396 |
| N-H | COC(=O)c1cccc2c1[N]C(SC)=C2 + [H] | 399 |

COC(=O)c1cccc2cc([N+](=O)[O-])[nH]c12:

| bond | radicals formed | bond dissociation enthalpy (kJ/mol) |
| --- | --- | --- |
| C-O | [CH3] + [O]C(=O)c1cccc2cc([N+](=O)[O-])[nH]c12 | 379 |
| C-O | C[O] + O=[C]c1cccc2cc([N+](=O)[O-])[nH]c12 | 427 |
| C-C | CO[C]=O + O=[N+]([O-])c1cc2ccc[c]c2[nH]1 | 472 |
| C-H | [CH2]OC(=O)c1cccc2cc([N+](=O)[O-])[nH]c12 + [H] | 416 |
| C-H | COC(=O)c1[c]ccc2cc([N+](=O)[O-])[nH]c12 + [H] | 478 |
| C-H | COC(=O)c1c[c]cc2cc([N+](=O)[O-])[nH]c12 + [H] | 476 |
| C-H | COC(=O)c1cc[c]c2cc([N+](=O)[O-])[nH]c12 + [H] | 476 |
| C-H | COC(=O)c1cccc2[c]c([N+](=O)[O-])[nH]c12 + [H] | 511 |
| N-H | COC(=O)c1cccc2c1[N]C([N+](=O)[O-])=C2 + [H] | 430 |
| C-N | COC(=O)c1cccc2c[c][nH]c12 + O=[N+][O-] | 328 |

COC(=O)c1cccc2cc[nH]c12:

| bond | radicals formed | bond dissociation enthalpy (kJ/mol) |
| --- | --- | --- |
| C-O | [CH3] + [O]C(=O)c1cccc2cc[nH]c12 | 373 |
| C-O | C[O] + O=[C]c1cccc2cc[nH]c12 | 423 |
| C-C | CO[C]=O + [c]1cccc2cc[nH]c12 | 474 |
| C-H | [CH2]OC(=O)c1cccc2cc[nH]c12 + [H] | 415 |
| C-H | COC(=O)c1[c]ccc2cc[nH]c12 + [H] | 477 |
| C-H | COC(=O)c1c[c]cc2cc[nH]c12 + [H] | 474 |
| C-H | COC(=O)c1cc[c]c2cc[nH]c12 + [H] | 472 |
| C-H | COC(=O)c1cccc2[c]c[nH]c12 + [H] | 503 |
| C-H | COC(=O)c1cccc2c[c][nH]c12 + [H] | 499 |
| N-H | COC(=O)c1cccc2c1[N]C=C2 + [H] | 424 |